**Conformers (computed, gas phase, atoms numbered as in the SMILES, hydrogens last, ±0.4 kJ/mol)**

C[C@H]1[C@H](C#N)[C@H]2S[C@@H](C)CC[C@@H]12

conformer: shape | energy above the lowest (kJ/mol)
1: differs in other angles | 0.00
2: differs in other angles | 4.16
3: differs in other angles | 7.79

C[C@H]1[C@H](C#N)[C@@H]2S[C@@H](C)CC[C@@H]12

1: C3 on C6 equatorial; C9 on C8 axial; C2 on C12 equatorial | 0.00
2: differs in other angles | 3.97

C[C@H]1CC[C@H]2[C@@H](C[C@@H](Cn3cnnn3)NO)CC[C@@H]2S1

1: C5-C6-C7-C8 70°; C6-C7-C8-C9 147°; C7-C8-C9-N10 177°; C8-C9-N10-C11 -97°; C7-C8-N15-O16 -74°; C1 on C2 axial; C6 on C5 equatorial; C18 on C19 equatorial | 0.00
2: C5-C6-C7-C8 -178°; C6-C7-C8-C9 78°; C7-C8-C9-N10 -164°; C8-C9-N10-C11 -77°; C7-C8-N15-O16 64°; C1 on C2 axial; C6 on C5 equatorial; C18 on C19 equatorial | 0.03
3: C5-C6-C7-C8 176°; C6-C7-C8-C9 57°; C7-C8-C9-N10 61°; C8-C9-N10-C11 86°; C7-C8-N15-O16 -172° | 4.75
4: C5-C6-C7-C8 -164°; C6-C7-C8-C9 170°; C7-C8-C9-N10 34°; C8-C9-N10-C11 81°; C7-C8-N15-O16 -76°; C1 on C2 axial; C6 on C5 equatorial; C18 on C19 equatorial | 6.59
5: C5-C6-C7-C8 -166°; C6-C7-C8-C9 173°; C7-C8-C9-N10 178°; C8-C9-N10-C11 -96°; C7-C8-N15-O16 -74° | 10.52

C[C@H]1CC[C@@H]2[C@H](C[C@@H](Cn3cnnn3)NO)CC[C@@H]2S1

1: C5-C6-C7-C8 75°; C6-C7-C8-C9 166°; C7-C8-C9-N10 50°; C8-C9-N10-C11 -110°; C7-C8-N15-O16 178°; C1 on C2 equatorial; C6 on C5 equatorial; C18 on C19 axial; hydrogen bond N15-H···N14 2.29 Å | 0.00
2: C5-C6-C7-C8 177°; C6-C7-C8-C9 -179°; C7-C8-C9-N10 -173°; C8-C9-N10-C11 -104°; C7-C8-N15-O16 -48°; C1 on C2 equatorial; C6 on C5 equatorial; C18 on C19 axial | 1.18
3: C5-C6-C7-C8 176°; C6-C7-C8-C9 -53°; C7-C8-C9-N10 79°; C8-C9-N10-C11 73°; C7-C8-N15-O16 -180°; C1 on C2 equatorial; C6 on C5 equatorial; C18 on C19 axial | 3.47
4: C5-C6-C7-C8 57°; C6-C7-C8-C9 66°; C7-C8-C9-N10 -168°; C8-C9-N10-C11 -85°; C7-C8-N15-O16 -51°; C1 on C2 equatorial; C6 on C5 equatorial; C18 on C19 axial | 3.85
5: C5-C6-C7-C8 75°; C6-C7-C8-C9 161°; C7-C8-C9-N10 -174°; C8-C9-N10-C11 -101°; C7-C8-N15-O16 -55°; C1 on C2 equatorial; C6 on C5 equatorial; C18 on C19 axial | 5.23

C[C@H]1CC[C@H]2[C@H](CC[C@H]2[Si](C)(C)C)C[C@H]1O

1: C8-C9-Si10-C11 67°; C14-C15-O16-H44 -168° | 0.00
2: C8-C9-Si10-C11 -168°; C14-C15-O16-H44 64° | 2.84
3: C8-C9-Si10-C11 168°; C14-C15-O16-H44 -60° | 5.44
4: C8-C9-Si10-C11 169°; C14-C15-O16-H44 60° | 5.70
5: C8-C9-Si10-C11 43°; C14-C15-O16-H44 -55° | 18.75

C[C@H]1CC[C@H]2[C@H](CC[C@@H]2[Si](C)(C)C)C[C@H]1O

1: C8-C9-Si10-C11 58°; C14-C15-O16-H44 -171° | 0.00
2: C8-C9-Si10-C11 -58°; C14-C15-O16-H44 -62° | 1.30
3: C8-C9-Si10-C11 -178°; C14-C15-O16-H44 60° | 1.67
4: C8-C9-Si10-C11 -54°; C14-C15-O16-H44 -170° | 5.63
5: C8-C9-Si10-C11 67°; C14-C15-O16-H44 66° | 9.72